Geometry, computed (isolated molecules, Å, at the energy minimum):

25
C10H10ClF3O
Cl 0.186 3.442 -0.684
H -0.982 -0.303 -1.927
H -0.868 2.195 1.683
C -2.397 0.818 1.104
C 1.273 0.665 0.401
H -1.423 1.862 -1.291
O -3.246 0.634 -0.022
H -1.757 -0.057 1.248
H -2.191 2.925 0.774
C -0.747 1.923 -0.444
C -0.126 -0.353 -1.269
C 2.571 -2.809 -0.311
C 0.170 0.733 -0.449
C 2.066 -0.473 0.436
H 1.522 1.514 1.023
C 0.663 -1.496 -1.240
H -2.983 0.969 2.013
F 2.036 -3.692 0.547
C -1.551 2.046 0.845
F 2.649 -3.425 -1.496
F 3.820 -2.577 0.102
H -3.799 -0.132 0.136
H 2.924 -0.521 1.090
H 0.434 -2.334 -1.882
C 1.756 -1.553 -0.385
SMILES: OCC[C@@H](Cl)c1ccc(C(F)(F)F)cc1

20
C8H8N2OS
C 0.870 -0.069 0.008
C -1.531 1.433 0.332
H 0.876 0.168 2.180
C -3.125 2.572 -1.175
H -3.735 3.303 -1.678
H -1.809 -0.458 -0.673
C -2.960 1.253 -1.492
H 3.788 -3.224 1.329
H 0.543 0.463 -0.877
C 2.285 -1.906 0.960
H 2.151 -1.258 -1.137
C 0.331 0.416 1.279
N -0.701 1.171 1.414
O 1.811 -1.930 2.081
H -3.471 0.771 -2.311
N 3.341 -2.691 0.605
C -2.046 0.594 -0.628
C 1.769 -1.055 -0.144
S -2.201 3.019 0.196
H 3.813 -2.571 -0.269
SMILES: NC(=O)/C=C\C=N/c1cccs1

20
C8H8N2OS
C -0.318 -0.438 -0.369
N -2.349 2.938 -2.354
C 2.600 -1.054 2.726
H -0.096 0.506 0.117
C 1.051 -1.576 1.081
H 3.263 -0.432 3.307
C -1.214 -0.437 -1.511
H 1.801 0.445 1.312
H -2.315 3.901 -2.076
H -3.048 2.642 -3.006
N 0.162 -1.570 0.013
O -0.820 2.408 -0.783
C 2.445 -2.397 2.944
C 1.804 -0.578 1.657
H -1.425 -1.419 -1.916
H -2.437 0.475 -2.933
H 2.923 -3.004 3.694
C -1.783 0.638 -2.086
C -1.589 2.048 -1.658
S 1.345 -3.096 1.841
SMILES: NC(=O)/C=C\C=N\c1cccs1

20
C9H10O
H -0.104 -2.745 2.045
H -2.566 1.449 -0.724
H 1.163 -0.085 -1.511
H 1.492 1.279 -0.404
H 1.276 -0.259 1.516
C -1.132 2.915 -1.181
C -0.743 4.055 -1.180
H 1.642 -2.779 2.223
H -1.570 -0.484 1.255
C 0.988 -2.026 0.339
H -1.653 1.167 -2.200
C 0.827 -2.952 1.518
C -0.744 -0.184 0.626
C 0.734 -0.563 0.618
H -0.411 5.063 -1.186
C -1.573 1.519 -1.168
C 0.864 0.408 -0.589
O 1.283 -2.437 -0.762
C -0.622 0.644 -0.420
H 0.850 -3.985 1.185
SMILES: C#CCC1=C[C@@H](C(C)=O)C1

22
C7H11FO3
H -1.790 0.112 0.835
O 1.851 1.333 1.618
H -1.766 0.847 -0.777
C -0.320 -0.728 -0.460
C -0.216 1.560 0.508
C -1.145 0.448 0.023
C -0.011 0.606 2.921
C -0.267 -0.977 -1.941
C 0.654 1.157 1.696
O 0.295 -1.410 0.334
H -0.836 2.395 0.859
F 0.613 -2.309 -3.673
H 1.651 -1.964 -1.983
C 0.624 -2.141 -2.295
H -0.150 -0.464 2.773
H -1.283 -1.146 -2.305
H 0.629 0.768 3.783
H -0.987 1.060 3.082
H 0.273 -3.065 -1.841
H 0.084 -0.057 -2.414
O 0.600 1.972 -0.555
H 1.497 2.001 -0.189
SMILES: CC(=O)[C@@H](O)CC(=O)CCF

21
C6H11NO2S
C 1.643 0.229 1.726
H 1.958 -0.797 1.911
H -2.047 -2.110 -2.633
H -0.265 2.189 1.925
H -0.426 -2.650 -2.122
C 0.283 -0.477 -0.243
H -1.257 1.724 0.538
H 0.852 -1.402 -0.154
S -1.349 -0.963 -0.756
O -2.121 0.218 -1.025
C 0.620 2.483 0.062
H 0.719 0.140 -1.032
H -0.629 -1.091 -2.997
H -0.445 -0.255 1.755
N 1.337 3.042 -0.652
C 0.256 0.262 1.097
H 2.377 0.702 1.074
O -1.835 -1.924 0.191
C -0.249 1.707 0.948
C -1.067 -1.789 -2.289
H 1.644 0.760 2.677
SMILES: C[C@@H](CC#N)CS(C)(=O)=O